Computed enthalpies of isomers (isolated molecules, 298.15 K, ±1 kJ/mol)

C12H10FNO:

isomer                      enthalpy above the lowest of these (kJ/mol)
N#CC/C=C/C(=O)Cc1ccc(F)cc1  0
N#CC/C=C\C(=O)Cc1ccc(F)cc1  7

C10H12OSi:

isomer                              enthalpy above the lowest of these (kJ/mol)
[SiH3][C@H]1C=C[C@@H](c2ccco2)C=C1  0
[SiH3][C@H]1C=C[C@H](c2ccco2)C=C1   1